Distorted molecules, calculated positions (Å) and forces (eV/Å, ±0.009). Atoms in the order of the SMILES, hydrogens last

C#C[C@H]1[C@H]2[C@H](c3ccccc3)[C@@H]12

Energy above the relaxed shape: 1.661 eV

atom x y z Fx Fy Fz
C1 -3.547 -2.421 -1.397 -22.095 -2.406 2.661
C2 -2.499 -2.308 -1.524 25.236 2.753 -3.053
C3 -0.926 -2.141 -1.721 -2.549 -0.046 0.528
C4 -0.265 -0.798 -1.664 -0.263 -0.141 -0.056
C5 -0.595 -0.431 -0.247 0.072 -0.028 -0.056
C6 0.272 0.556 0.447 0.018 -0.007 -0.006
C7 -0.297 1.461 1.340 -0.041 0.023 0.026
C8 0.487 2.399 2.002 -0.005 -0.008 -0.007
C9 1.858 2.443 1.778 0.026 0.027 0.019
C10 2.437 1.544 0.889 -0.026 -0.035 -0.025
C11 1.650 0.608 0.228 0.023 0.024 0.016
C12 -0.027 -1.779 -0.578 -0.260 -0.129 -0.071
H13 -4.595 -2.539 -1.274 0.098 0.017 -0.006
H14 -0.498 -2.831 -2.438 -0.218 -0.027 0.025
H15 0.416 -0.331 -2.353 -0.010 0.017 0.001
H16 -1.645 -0.383 0.028 -0.022 -0.013 -0.012
H17 -1.365 1.429 1.516 0.022 -0.002 -0.003
H18 0.028 3.095 2.690 -0.004 -0.001 0.002
H19 2.471 3.171 2.290 -0.011 -0.008 -0.004
H20 3.502 1.570 0.709 0.004 0.005 0.003
H21 2.113 -0.085 -0.462 -0.001 -0.005 -0.005
H22 0.880 -2.245 -0.239 0.006 -0.006 0.025

C[N+](=O)[O-]

Energy above the relaxed shape: 0.190 eV

atom x y z Fx Fy Fz
C1 0.037 0.483 0.431 -2.194 0.002 1.261
N2 -0.073 -0.635 -0.509 2.005 0.645 -3.325
O3 -0.224 -1.774 -0.143 -0.460 -0.196 0.698
O4 0.181 -0.321 -1.714 -0.754 -0.433 1.907
H5 -0.284 1.389 -0.097 0.144 -0.396 0.293
H6 1.027 0.587 0.822 0.599 -0.226 -0.137
H7 -0.652 0.200 1.271 0.658 0.601 -0.696

C[S@](=O)N[C@H](N)C(=O)O

Energy above the relaxed shape: 0.206 eV

atom x y z Fx Fy Fz
C1 1.494 1.840 0.662 -1.578 -0.127 -0.377
S2 0.729 0.510 1.627 -0.175 0.529 -0.994
O3 1.656 -0.611 1.395 0.503 -0.651 0.220
N4 -0.628 0.283 0.649 -1.135 0.336 2.679
C5 -0.525 -0.346 -0.627 0.680 -0.462 -0.733
N6 -1.404 0.162 -1.592 -0.778 1.408 -0.907
C7 -0.755 -1.839 -0.514 -1.341 -1.790 -0.154
O8 -1.746 -2.400 -0.966 1.324 1.018 0.515
O9 0.142 -2.524 0.194 -0.110 0.094 -0.309
H10 1.593 1.528 -0.371 0.223 -0.297 -0.053
H11 0.828 2.698 0.661 0.023 0.133 0.277
H12 2.430 2.061 1.097 0.973 0.179 0.459
H13 -1.402 -0.090 1.248 0.928 0.487 -0.821
H14 0.496 -0.202 -0.963 0.374 -0.018 -0.007
H15 -1.599 1.160 -1.476 0.272 -0.640 -0.009
H16 -2.270 -0.342 -1.614 -0.300 -0.328 0.015
H17 0.844 -1.936 0.527 0.120 0.130 0.198

C#CC[C@H](Nc1ccc(C(F)(F)F)cc1)C(=O)O

Energy above the relaxed shape: 0.384 eV

atom x y z Fx Fy Fz
C1 -3.887 0.233 -0.018 -0.005 0.003 -0.001
C2 -3.002 -0.574 -0.143 0.013 -0.018 -0.004
C3 -1.910 -1.520 -0.352 -0.007 0.020 0.008
C4 -1.003 -1.089 -1.529 -0.007 0.013 -0.003
N5 -0.350 0.174 -1.340 0.021 0.042 0.060
C6 0.520 0.405 -0.294 -0.328 -0.032 -0.380
C7 0.766 1.725 0.111 0.010 0.044 0.008
C8 1.676 1.999 1.115 -0.022 0.493 0.038
C9 2.362 0.963 1.743 -0.199 2.431 0.032
C10 3.316 1.236 2.858 0.066 -0.248 0.039
F11 4.433 0.502 2.752 -0.025 0.022 -0.005
F12 2.786 0.941 4.058 -0.005 0.021 -0.033
F13 3.688 2.520 2.906 -0.064 -0.060 -0.053
C14 2.069 -0.268 1.305 3.355 -5.048 3.053
C15 1.212 -0.631 0.346 -1.673 0.367 -1.745
C16 -1.837 -0.988 -2.789 0.000 0.032 -0.017
O17 -2.079 0.030 -3.376 0.002 -0.035 0.013
O18 -2.307 -2.192 -3.156 -0.018 -0.001 -0.025
H19 -4.674 0.935 0.103 -0.003 0.004 0.004
H20 -2.306 -2.515 -0.549 0.002 -0.002 -0.001
H21 -1.298 -1.575 0.548 -0.002 -0.007 0.003
H22 -0.267 -1.879 -1.690 0.011 -0.005 -0.004
H23 -0.900 0.960 -1.646 -0.024 0.020 -0.026
H24 0.236 2.534 -0.374 0.010 -0.012 0.007
H25 1.853 3.022 1.413 -0.033 0.040 -0.037
H26 2.655 -1.158 1.833 -1.239 1.892 -1.109
H27 1.056 -1.659 0.052 0.148 0.024 0.157
H28 -2.863 -2.047 -3.933 0.015 -0.005 0.021

CON(C(N)=O)C(=O)O

Energy above the relaxed shape: 9.894 eV

atom x y z Fx Fy Fz
C1 1.340 0.138 1.330 8.353 9.296 9.252
O2 0.554 -0.700 1.006 -7.646 -9.287 -8.125
N3 -0.485 -0.144 -0.020 2.674 -1.291 7.964
C4 -0.383 -0.082 -1.254 -0.075 1.272 -12.450
N5 0.652 -0.655 -1.900 0.079 8.130 30.550
O6 -1.174 0.552 -2.122 1.672 -1.672 3.438
C7 -1.465 0.316 0.774 -3.237 1.903 -5.285
O8 -1.587 0.104 1.887 -0.450 -0.456 5.010
O9 -2.369 0.906 -0.018 -2.893 -0.246 7.386
H10 2.253 -0.530 1.990 -2.110 1.979 -2.135
H11 0.760 0.669 2.316 2.049 0.011 -2.072
H12 1.813 0.989 0.688 -0.780 -2.008 0.506
H13 0.776 -0.970 -2.574 3.314 -10.965 -25.225
H14 1.463 -1.443 -0.941 -2.857 2.684 -3.394
H15 -2.213 1.107 -0.866 1.909 0.648 -5.421

Nc1ccc(/C=N/C[N+](=O)[O-])cc1

Energy above the relaxed shape: 1.696 eV

atom x y z Fx Fy Fz
N1 1.055 0.633 -4.193 -4.567 3.495 4.080
C2 0.636 0.456 -2.749 3.540 -1.402 -4.196
C3 1.493 -0.441 -2.021 -2.183 0.841 1.768
C4 1.173 -0.655 -0.667 -0.925 2.560 -3.237
C5 0.097 0.059 -0.085 0.112 -1.645 1.089
C6 -0.245 -0.180 1.322 3.271 -1.815 0.825
N7 -1.175 0.326 1.978 -1.599 0.613 -0.798
C8 -1.437 -0.004 3.326 -1.594 1.636 -0.690
N9 -0.520 -0.919 3.888 1.606 0.858 1.434
O10 -0.684 -2.086 3.805 -0.995 -3.108 -0.716
O11 0.433 -0.419 4.436 1.702 0.908 0.767
C12 -0.741 0.787 -0.829 0.311 2.676 -4.959
C13 -0.435 1.119 -2.272 0.108 -2.371 5.034
H14 0.177 0.961 -4.660 1.894 -0.962 -0.253
H15 1.635 -0.027 -4.552 1.253 -2.234 -1.403
H16 2.325 -0.942 -2.480 0.085 0.024 -0.180
H17 1.836 -1.209 -0.149 1.688 -1.919 2.097
H18 0.539 -0.855 1.849 -1.131 0.675 -0.786
H19 -1.353 0.943 3.863 -0.257 -0.415 0.325
H20 -2.403 -0.485 3.427 -0.318 0.292 -0.142
H21 -1.552 1.333 -0.443 -0.934 0.213 0.866
H22 -1.028 1.753 -2.833 -1.066 1.081 -0.926

O=[N+]([O-])C=C=CCC1CCC1

Energy above the relaxed shape: 1.417 eV

atom x y z Fx Fy Fz
O1 -0.306 -3.026 0.413 -2.554 0.855 -3.115
N2 0.422 -3.190 1.303 3.244 -4.935 2.733
O3 0.972 -4.341 1.579 -1.035 2.664 -0.483
C4 0.752 -2.156 2.195 3.413 -1.533 3.118
C5 0.246 -0.999 2.043 -1.111 3.456 -0.306
C6 -0.215 0.234 1.905 -0.320 -1.373 -0.044
C7 0.342 1.234 0.931 -0.429 -1.810 -1.273
C8 -0.501 1.184 -0.428 0.799 2.287 2.593
C9 0.128 2.116 -1.567 -5.684 -1.884 -0.414
C10 -0.387 0.882 -2.517 -3.180 2.598 3.625
C11 -0.395 -0.033 -1.263 -1.463 -0.247 -1.462
H12 1.565 -2.440 3.015 -2.076 0.521 -2.009
H13 -1.187 0.420 2.382 0.457 0.186 -0.109
H14 0.273 2.183 1.381 0.036 1.402 0.324
H15 1.400 0.983 0.713 -0.596 0.239 0.057
H16 -1.575 1.435 -0.173 1.142 -0.103 -0.505
H17 1.134 2.144 -1.484 3.175 0.371 0.164
H18 -0.405 3.084 -1.736 0.889 -0.746 0.155
H19 -1.434 1.140 -2.821 0.992 -0.317 -0.040
H20 0.211 0.673 -3.278 2.320 -1.183 -3.395
H21 -1.178 -0.810 -1.142 0.607 0.448 -0.231
H22 0.564 -0.456 -1.265 1.368 -0.894 0.619

C=C(C)C[C@H](Cl)c1ccncc1

Energy above the relaxed shape: 0.420 eV

atom x y z Fx Fy Fz
C1 0.370 2.274 0.698 -0.204 -0.201 0.257
C2 -0.774 1.582 0.654 0.784 -1.348 0.363
C3 -1.888 1.897 -0.260 -1.184 1.623 0.746
C4 -0.939 0.312 1.493 1.035 0.637 0.628
C5 -0.990 -0.966 0.675 0.260 -0.473 -0.077
Cl6 -1.287 -2.363 1.825 0.194 0.428 -0.393
C7 0.261 -1.219 -0.165 -0.300 0.215 2.483
C8 0.209 -1.148 -1.522 -2.486 0.060 -0.993
C9 1.335 -1.317 -2.268 0.229 0.374 -1.527
N10 2.509 -1.482 -1.726 1.360 -0.330 0.205
C11 2.573 -1.534 -0.404 1.106 -0.455 1.758
C12 1.496 -1.424 0.481 -0.634 0.369 -4.858
H13 0.443 3.160 0.090 0.346 0.144 -0.012
H14 1.200 1.967 1.347 -0.404 0.286 -0.341
H15 -1.734 2.871 -0.746 0.019 -0.384 -0.018
H16 -2.828 2.010 0.337 0.544 -0.185 -0.458
H17 -2.079 1.154 -1.005 0.034 -0.537 -0.463
H18 -0.063 0.241 2.198 -0.950 0.062 -0.515
H19 -1.867 0.386 2.071 0.208 -0.083 0.028
H20 -1.873 -0.955 0.055 -0.155 -0.109 -0.312
H21 -0.774 -1.004 -2.017 0.797 -0.064 0.334
H22 1.345 -1.267 -3.360 -0.325 -0.048 0.322
H23 3.580 -1.723 0.021 -0.656 0.245 -0.367
H24 1.586 -1.452 1.481 0.384 -0.224 3.213